**Vibrations (calculated, gas phase, harmonic)**

C=CCN(C)/C=C/C1CC1, C9H15N

Harmonic vibrations (cm^-1): 40, 63, 78, 125, 135, 154, 256, 273, 298, 328, 379, 419, 451, 504, 552, 671, 781, 807, 824, 857, 904, 918, 929, 942, 956, 964, 985, 1024, 1048, 1070, 1089, 1129, 1139, 1153, 1180, 1203, 1222, 1240, 1257, 1310, 1315, 1338, 1363, 1400, 1426, 1456, 1463, 1472, 1485, 1493, 1512, 1522, 1691, 1713, 2982, 3035, 3081, 3085, 3128, 3138, 3140, 3145, 3147, 3152, 3157, 3167, 3226, 3232, 3240
Zero-point energy: 582 kJ/mol
Entropy at 298.15 K (vibrations below 60 cm^-1 counted as 60): 439.3 J/(mol K)
Rotational constants (GHz): 3.008, 0.538, 0.510

C=CCN(C)/C=C\Cl, C6H10ClN

Harmonic vibrations (cm^-1): 49, 74, 92, 160, 196, 203, 275, 347, 418, 454, 489, 644, 687, 706, 737, 898, 919, 929, 944, 969, 1024, 1088, 1124, 1154, 1217, 1241, 1316, 1329, 1369, 1394, 1407, 1459, 1467, 1490, 1496, 1527, 1690, 1697, 3007, 3056, 3088, 3132, 3137, 3139, 3163, 3166, 3234, 3243
Zero-point energy: 395 kJ/mol
Entropy at 298.15 K (vibrations below 60 cm^-1 counted as 60): 403.0 J/(mol K)
Rotational constants (GHz): 2.241, 1.211, 0.856

C=CCN(C)/C=C/O, C6H11NO

Harmonic vibrations (cm^-1): 61, 82, 141, 186, 212, 267, 298, 336, 353, 403, 440, 511, 567, 675, 800, 886, 918, 929, 943, 965, 1024, 1085, 1109, 1144, 1156, 1205, 1238, 1299, 1315, 1336, 1361, 1391, 1410, 1455, 1463, 1484, 1494, 1521, 1691, 1722, 2975, 3033, 3078, 3084, 3126, 3138, 3140, 3154, 3234, 3238, 3833
Zero-point energy: 430 kJ/mol
Entropy at 298.15 K (vibrations below 60 cm^-1 counted as 60): 395.0 J/(mol K)
Rotational constants (GHz): 3.850, 1.028, 0.949

C=CCN(C)/C=C\O, C6H11NO

Harmonic vibrations (cm^-1): 42, 70, 98, 176, 218, 245, 294, 399, 415, 425, 563, 628, 703, 741, 766, 916, 936, 940, 946, 985, 1021, 1044, 1095, 1135, 1177, 1190, 1220, 1260, 1301, 1314, 1367, 1385, 1421, 1455, 1466, 1493, 1503, 1511, 1695, 1717, 2955, 2967, 3071, 3094, 3130, 3142, 3143, 3158, 3232, 3238, 3662
Zero-point energy: 431 kJ/mol
Entropy at 298.15 K (vibrations below 60 cm^-1 counted as 60): 393.9 J/(mol K)
Rotational constants (GHz): 4.258, 1.056, 0.978

C=CCN(C)/C=C/Oc1ccccc1, C12H15NO

Harmonic vibrations (cm^-1): 26, 38, 53, 79, 91, 146, 192, 237, 248, 268, 297, 306, 384, 403, 421, 464, 483, 515, 588, 600, 624, 694, 704, 767, 796, 832, 841, 897, 906, 935, 946, 949, 980, 990, 997, 1016, 1024, 1044, 1090, 1098, 1134, 1143, 1170, 1171, 1187, 1242, 1248, 1275, 1312, 1322, 1332, 1341, 1354, 1360, 1403, 1455, 1464, 1491, 1493, 1502, 1516, 1530, 1638, 1650, 1695, 1723, 2961, 2964, 3066, 3087, 3141, 3143, 3163, 3183, 3185, 3190, 3193, 3204, 3210, 3214, 3238
Zero-point energy: 642 kJ/mol
Entropy at 298.15 K (vibrations below 60 cm^-1 counted as 60): 491.1 J/(mol K)
Rotational constants (GHz): 2.383, 0.229, 0.220

C=CCN(C)/C=C/c1ccc(Cl)cc1, C12H14ClN

Harmonic vibrations (cm^-1): 30, 36, 58, 81, 92, 148, 168, 207, 249, 262, 282, 320, 354, 388, 414, 416, 456, 488, 523, 536, 644, 656, 712, 723, 804, 834, 848, 857, 903, 929, 946, 958, 961, 970, 977, 1022, 1031, 1095, 1120, 1123, 1144, 1153, 1198, 1219, 1242, 1254, 1303, 1316, 1325, 1337, 1365, 1382, 1415, 1436, 1457, 1464, 1485, 1494, 1519, 1533, 1610, 1642, 1689, 1693, 2993, 3037, 3085, 3088, 3131, 3140, 3152, 3155, 3176, 3181, 3185, 3208, 3210, 3235
Zero-point energy: 606 kJ/mol
Entropy at 298.15 K (vibrations below 60 cm^-1 counted as 60): 499.4 J/(mol K)
Rotational constants (GHz): 1.910, 0.190, 0.186